Calculated electron affinities of radicals (gas phase, 298.15 K, ±2 kJ/mol):

| radical | anion | electron affinity (kJ/mol) |
| --- | --- | --- |
| C=CC(C[NH])SC#N | C=CC(C[NH-])SC#N | 181.0 |
| C=C[C](SC#N)C(C)=O | C=C[C-](SC#N)C(C)=O | 264.8 |
| [CH2]C(=O)C(C=C)SC#N | C=CC(SC#N)C([CH2-])=O | 265.2 |
| C=C[C](SC#N)C(=O)O | C=C[C-](SC#N)C(=O)O | 270.5 |
| C=CC(SC#N)B([O])O | C=CC(SC#N)B([O-])O | 356.6 |
| C=CC(SC#N)C([O])=O | C=CC(SC#N)C(=O)[O-] | 430.5 |